Calculated conformers (gas phase, atoms numbered as in the SMILES, hydrogens last, ±0.004 eV)

**O=C(O)[C@H]1CC[C@@H](Br)CC1**

conformer	shape	ΔE (eV)
1	O1-C2-O3-H11 0°; O1-C2-C4-C5 -8°; C2 on C4 equatorial; Br8 on C7 axial	0.000
2	O1-C2-O3-H11 0°; O1-C2-C4-C5 118°; C2 on C4 equatorial; Br8 on C7 axial	0.025
3	O1-C2-O3-H11 -180°; O1-C2-C4-C5 117°; C2 on C4 equatorial; Br8 on C7 axial	0.227
4	O1-C2-O3-H11 0°; O1-C2-C4-C5 -10°	0.234
5	O1-C2-O3-H11 -1°; O1-C2-C4-C5 -26°	0.263

**O=C(O)[C@H]1CC[C@H](Br)CC1**

conformer	shape	ΔE (eV)
1	O1-C2-O3-H11 -1°; O1-C2-C4-C5 -15°; C2 on C4 equatorial; Br8 on C7 equatorial	0.000
2	O1-C2-O3-H11 1°; O1-C2-C4-C5 2°; C2 on C4 axial; Br8 on C7 axial	0.006
3	O1-C2-O3-H11 0°; O1-C2-C4-C5 119°; C2 on C4 equatorial; Br8 on C7 equatorial	0.031
4	O1-C2-O3-H11 -179°; O1-C2-C4-C5 -101°; C2 on C4 equatorial; Br8 on C7 equatorial	0.227

**COC(=O)c1cnc(OC(=O)c2cccnn2)nc1**

conformer	shape	ΔE (eV)
1	C1-O2-C3-O4 0°; O2-C3-C5-C6 1°; N7-C8-O9-C10 155°; C8-O9-C10-O11 138°; O9-C10-C12-C13 171°	0.000
2	C1-O2-C3-O4 0°; O2-C3-C5-C6 3°; N7-C8-O9-C10 -29°; C8-O9-C10-O11 138°; O9-C10-C12-C13 172°	0.008
3	C1-O2-C3-O4 0°; O2-C3-C5-C6 -180°; N7-C8-O9-C10 97°; C8-O9-C10-O11 -3°; O9-C10-C12-C13 178°	0.017
4	C1-O2-C3-O4 0°; O2-C3-C5-C6 0°; N7-C8-O9-C10 103°; C8-O9-C10-O11 -4°; O9-C10-C12-C13 -180°	0.018

**C=CS[C@@H](C=C)N(C)C**

conformer	shape	ΔE (eV)
1	C1-C2-S3-C4 -160°; C2-S3-C4-C5 -48°; S3-C4-C5-C6 144°; S3-C4-N7-C8 71°	0.000
2	C1-C2-S3-C4 160°; C2-S3-C4-C5 144°; S3-C4-C5-C6 -16°; S3-C4-N7-C8 -62°	0.011
3	C1-C2-S3-C4 158°; C2-S3-C4-C5 145°; S3-C4-C5-C6 146°; S3-C4-N7-C8 72°	0.030
4	C1-C2-S3-C4 -158°; C2-S3-C4-C5 77°; S3-C4-C5-C6 -2°; S3-C4-N7-C8 67°	0.032

**CC(C)(CF)C1CC1**

conformer	shape	ΔE (eV)
1	C1-C2-C4-F5 -60°; C1-C2-C6-C7 37°	0.000
2	C1-C2-C4-F5 -60°; C1-C2-C6-C7 -82°	0.062

**CC[C@@H]1CS[C@@H](Cl)[C@@](F)(NC(=O)CCNC(C)=O)C1**

conformer	shape	ΔE (eV)
1	C1-C2-C3-C4 -167°; C6-C8-N10-C11 167°; C8-N10-C11-O12 -5°; N10-C11-C13-C14 171°; C11-C13-C14-N15 -61°; C2 on C3 equatorial; Cl7 on C6 equatorial; F9 on C8 equatorial; N10 on C8 axial	0.000
2	C1-C2-C3-C4 65°; C6-C8-N10-C11 157°; C8-N10-C11-O12 -6°; N10-C11-C13-C14 -155°; C11-C13-C14-N15 -175°; C2 on C3 equatorial; Cl7 on C6 equatorial; F9 on C8 equatorial; N10 on C8 axial	0.169
3	C1-C2-C3-C4 -59°; C6-C8-N10-C11 -52°; C8-N10-C11-O12 9°; N10-C11-C13-C14 -101°; C11-C13-C14-N15 48°	0.210
4	C1-C2-C3-C4 -167°; C6-C8-N10-C11 -51°; C8-N10-C11-O12 3°; N10-C11-C13-C14 -144°; C11-C13-C14-N15 56°	0.221
5	C1-C2-C3-C4 -178°; C6-C8-N10-C11 173°; C8-N10-C11-O12 -14°; N10-C11-C13-C14 159°; C11-C13-C14-N15 179°	0.258